## Bond lengths and angles of CC(C)c1ccc2ccc(S)cc2n1, calculated (gas phase, atoms numbered as in the SMILES, hydrogens last)

bond: length (Å)
C1-C2: 1.526
C2-C3: 1.527
C2-C4: 1.511
C4:C5: 1.418
C5:C6: 1.369
C6:C7: 1.411
C7:C8: 1.416
C8:C9: 1.368
C9:C10: 1.419
C10-S11: 1.761
C10:C12: 1.373
C12:C13: 1.415
C13:N14: 1.361
N14:C4: 1.317
C13:C7: 1.416
C1-H15: 1.090
C1-H16: 1.089
C1-H17: 1.090
C2-H18: 1.093
C3-H19: 1.090
C3-H20: 1.090
C3-H21: 1.089
C5-H22: 1.081
C6-H23: 1.082
C8-H24: 1.082
C9-H25: 1.082
S11-H26: 1.336
C12-H27: 1.081

angle: value (degrees)
C1-C2-C3: 110.8
C1-C2-C4: 110.6
C3-C2-C4: 110.1
C2-C4-C5: 120.5
C2-C4-N14: 116.8
C5-C4-N14: 122.7
C4-C5-C6: 119.5
C5-C6-C7: 119.1
C6-C7-C8: 123.4
C6-C7-C13: 117.5
C8-C7-C13: 119.1
C7-C8-C9: 120.7
C8-C9-C10: 120.2
C9-C10-S11: 116.4